Conformers (computed, isolated molecules, atoms numbered as in the SMILES, hydrogens last, ±0.1 kcal/mol)

C=CCN/C=C/C#N

conformer	shape	energy above the lowest (kcal/mol)
1	C1-C2-C3-N4 -119°; C2-C3-N4-C5 -175°; C3-N4-C5-C6 8°	0.00
2	C1-C2-C3-N4 -2°; C2-C3-N4-C5 -80°; C3-N4-C5-C6 7°	0.08
3	C1-C2-C3-N4 -125°; C2-C3-N4-C5 -77°; C3-N4-C5-C6 -8°	0.61
4	C1-C2-C3-N4 -14°; C2-C3-N4-C5 174°; C3-N4-C5-C6 -9°	0.62
5	C1-C2-C3-N4 4°; C2-C3-N4-C5 -79°; C3-N4-C5-C6 161°	1.15

C=CCN/C=C\C#N

conformer	shape	energy above the lowest (kcal/mol)
1	C1-C2-C3-N4 3°; C2-C3-N4-C5 -81°; C3-N4-C5-C6 161°	0.00
2	C1-C2-C3-N4 -121°; C2-C3-N4-C5 -154°; C3-N4-C5-C6 -162°	0.71
3	C1-C2-C3-N4 -121°; C2-C3-N4-C5 -89°; C3-N4-C5-C6 162°	0.75
4	C1-C2-C3-N4 122°; C2-C3-N4-C5 -68°; C3-N4-C5-C6 162°	0.90
5	C1-C2-C3-N4 -3°; C2-C3-N4-C5 -75°; C3-N4-C5-C6 -9°	1.88

O/N=C\NCC1CCCCC1

conformer	shape	energy above the lowest (kcal/mol)
1	H12-O1-N2-C3 180°; N2-C3-N4-C5 163°; C3-N4-C5-C6 -89°; N4-C5-C6-C7 -63°; C5 on C6 equatorial	0.00
2	H12-O1-N2-C3 178°; N2-C3-N4-C5 -164°; C3-N4-C5-C6 -148°; N4-C5-C6-C7 -173°; C5 on C6 equatorial	0.28
3	H12-O1-N2-C3 179°; N2-C3-N4-C5 31°; C3-N4-C5-C6 57°; N4-C5-C6-C7 -175°; C5 on C6 equatorial	3.67
4	H12-O1-N2-C3 -179°; N2-C3-N4-C5 -23°; C3-N4-C5-C6 -86°; N4-C5-C6-C7 -173°; C5 on C6 equatorial	4.76

CC(=O)Cc1ccc([SiH3])[nH]1

conformer	shape	energy above the lowest (kcal/mol)
1	C1-C2-C4-C5 -150°; C2-C4-C5-C6 146°; hydrogen bond N10-H···O3 2.13 Å	0.00
2	C1-C2-C4-C5 130°; C2-C4-C5-C6 -136°; hydrogen bond N10-H···O3 2.21 Å	0.08
3	C1-C2-C4-C5 -96°; C2-C4-C5-C6 126°	0.12
4	C1-C2-C4-C5 -51°; C2-C4-C5-C6 -75°	2.50

COCCO/C=C/C(=O)O

conformer	shape	energy above the lowest (kcal/mol)
1	C1-O2-C3-C4 180°; O2-C3-C4-O5 -180°; C3-C4-O5-C6 180°; C4-O5-C6-C7 0°; C6-C7-C8-O9 180°	0.00
2	C1-O2-C3-C4 175°; O2-C3-C4-O5 -70°; C3-C4-O5-C6 84°; C4-O5-C6-C7 -175°; C6-C7-C8-O9 1°	0.31
3	C1-O2-C3-C4 83°; O2-C3-C4-O5 -77°; C3-C4-O5-C6 -179°; C4-O5-C6-C7 -1°; C6-C7-C8-O9 1°	0.34
4	C1-O2-C3-C4 76°; O2-C3-C4-O5 66°; C3-C4-O5-C6 -179°; C4-O5-C6-C7 0°; C6-C7-C8-O9 0°	0.97
5	C1-O2-C3-C4 84°; O2-C3-C4-O5 180°; C3-C4-O5-C6 -179°; C4-O5-C6-C7 0°; C6-C7-C8-O9 1°	1.04

CN(C)c1ccc2c(-c3ccccc3)c[nH]c2c1

conformer	shape	energy above the lowest (kcal/mol)
1	C1-N2-C4-C5 -174°; C7-C8-C9-C10 -144°	0.00
2	C1-N2-C4-C5 -167°; C7-C8-C9-C10 144°	0.14
3	C1-N2-C4-C5 -4°; C7-C8-C9-C10 -38°	0.88